Isomers of C6H9FO2, computed (isolated molecules, 298.15 K, machine-learned potential, ±0.008 eV)

| isomer | enthalpy above the lowest of these (eV) |
| --- | --- |
| O=CC[C@H](F)C[C@H]1CO1 | 0.000 |
| O=CC[C@H](F)C[C@@H]1CO1 | 0.033 |